Calculated heats of reaction (gas phase, 298.15 K, from a machine-learned potential, ±0.03 eV)

reaction: heat of reaction (eV); Gibbs energy of reaction (eV)
C=Cc1cc(C#N)cc(CC)n1 + hydrogen chloride (Cl) ⇌ CCc1cc(C#N)cc(C(C)Cl)n1: -0.597; -0.129
C=Cc1cc(C#N)cc(CC)n1 + bromine (BrBr) ⇌ CCc1cc(C#N)cc(C(Br)CBr)n1: -1.147; -0.635
C=Cc1cc(C#N)cc(CC)n1 + hydrogen ([H][H]) ⇌ CCc1cc(C#N)cc(CC)n1: -1.242; -0.877
C=Cc1cc(C#N)cc(CC)n1 + hydrogen bromide (Br) ⇌ CCc1cc(C#N)cc(CCBr)n1: -0.676; -0.194
C=Cc1cc(C#N)cc(CC)n1 + chlorine (ClCl) ⇌ C=Cc1nc(CC)cc(C#N)c1Cl + hydrogen chloride (Cl): -1.126; -1.105
C=Cc1cc(C#N)cc(CC)n1 + nitric acid (O[N+](=O)[O-]) ⇌ C=Cc1nc(CC)cc(C#N)c1[N+](=O)[O-] + water (O): -0.872; -0.817
C=Cc1cc(C#N)cc(CC)n1 + hydrogen bromide (Br) ⇌ CCc1cc(C#N)cc(C(C)Br)n1: -0.677; -0.206
C=Cc1cc(C(C)=O)cc(SC)n1 + nitric acid (O[N+](=O)[O-]) ⇌ C=Cc1nc(SC)cc(C(C)=O)c1[N+](=O)[O-] + water (O): -0.892; -0.830
C=Cc1cc(C(C)=O)cc(SC)n1 + hydrogen chloride (Cl) ⇌ CSc1cc(C(C)=O)cc(CCCl)n1: -0.551; -0.082
C=Cc1cc(C(C)=O)cc(SC)n1 + hydrogen ([H][H]) ⇌ C=Cc1cc(C(C)O)cc(SC)n1: -0.595; -0.215
C=Cc1cc(C(C)=O)cc(SC)n1 + hydrogen bromide (Br) ⇌ CSc1cc(C(C)=O)cc(CCBr)n1: -0.659; -0.175
C=Cc1cc(C(C)=O)cc(SC)n1 + 1,3-butadiene (C=CC=C) ⇌ CSc1cc(C(C)=O)cc(C2CC=CCC2)n1: -1.650; -1.009
C=Cc1cc(C(C)=O)cc(SC)n1 + hydrogen cyanide (C#N) ⇌ C=Cc1cc(C(C)(O)C#N)cc(SC)n1: -0.375; 0.126
C=Cc1cc(C(C)=O)cc(SC)n1 + chlorine (ClCl) ⇌ C=Cc1cc(C(=O)CCl)cc(SC)n1 + hydrogen chloride (Cl): -1.023; -0.986
C=Cc1cc(C(C)=O)cc(SC)n1 + hydrogen bromide (Br) ⇌ CSc1cc(C(C)=O)cc(C(C)Br)n1: -0.690; -0.216
C=Cc1cc(C(C)=O)nc(C2CC2)c1 + hydrogen cyanide (C#N) ⇌ C=Cc1cc(C2CC2)nc(C(C)(O)C#N)c1: -0.445; 0.072
C=Cc1cc(C(C)=O)nc(C2CC2)c1 + hydrogen ([H][H]) ⇌ C=Cc1cc(C(C)=O)nc(C(C)C)c1: -1.543; -1.202
C=Cc1cc(C(C)=O)nc(C2CC2)c1 + chlorine (ClCl) ⇌ C=Cc1cc(C(C)=O)nc(C2(Cl)CC2)c1 + hydrogen chloride (Cl): -1.214; -1.169
C=Cc1cc(C(C)=O)nc(C2CC2)c1 + hydrogen chloride (Cl) ⇌ CC(=O)c1cc(CCCl)cc(C2CC2)n1: -0.491; -0.012
C=Cc1cc(C(C)=O)nc(C2CC2)c1 + hydrogen bromide (Br) ⇌ CC(=O)c1cc(C(C)Br)cc(C2CC2)n1: -0.626; -0.143
C=Cc1cc(C(C)=O)nc(C2CC2)c1 + methane (C) ⇌ ethylene (C=C) + CC(=O)c1cc(C)cc(C2CC2)n1: 0.277; 0.212
C=Cc1cc(C(C)=O)nc(C2CC2)c1 + chlorine (ClCl) ⇌ C=Cc1cc(C(=O)CCl)nc(C2CC2)c1 + hydrogen chloride (Cl): -1.056; -1.012
C=Cc1cc(C(C)=O)nc(C2CC2)c1 + hydrogen ([H][H]) ⇌ C=Cc1cc(C(C)O)nc(C2CC2)c1: -0.550; -0.162
C=Cc1cc(C2CC2)cc(C(F)(F)F)n1 + chlorine (ClCl) ⇌ C=Cc1nc(C(F)(F)F)cc(C2CC2)c1Cl + hydrogen chloride (Cl): -1.194; -1.158
C=Cc1cc(C2CC2)cc(C(F)(F)F)n1 + hydrogen ([H][H]) ⇌ CCc1cc(C2CC2)cc(C(F)(F)F)n1: -1.268; -0.894
C=Cc1cc(C2CC2)cc(C(F)(F)F)n1 + water (O) ⇌ OCCc1cc(C2CC2)cc(C(F)(F)F)n1: -0.409; 0.105
C=Cc1cc(C2CC2)cc(C(F)(F)F)n1 + bromine (BrBr) ⇌ FC(F)(F)c1cc(C2CC2)cc(C(Br)CBr)n1: -1.177; -0.650
C=Cc1cc(C2CC2)cc(C(F)(F)F)n1 + chlorine (ClCl) ⇌ C=Cc1cc(C2CC2)c(Cl)c(C(F)(F)F)n1 + hydrogen chloride (Cl): -1.058; -1.020
C=Cc1cc(C2CC2)cc(C(F)(F)F)n1 + chlorine (ClCl) ⇌ C=Cc1cc(C2CC2Cl)cc(C(F)(F)F)n1 + hydrogen chloride (Cl): -1.140; -1.094
C=Cc1cc(C=C)nc(C=O)c1 + chlorine (ClCl) ⇌ C=Cc1cc(C=C)c(Cl)c(C=O)n1 + hydrogen chloride (Cl): -1.009; -0.981
C=Cc1cc(C=C)nc(C=O)c1 + water (O) ⇌ C=Cc1cc(C=O)nc(C(C)O)c1: -0.478; 0.016
C=Cc1cc(C=C)nc(C=O)c1 + chlorine (ClCl) ⇌ C=Cc1cc(C=O)nc(C=C)c1Cl + hydrogen chloride (Cl): -1.168; -1.137
C=Cc1cc(C=C)nc(C=O)c1 + water (O) ⇌ C=Cc1cc(C=C)nc(C(O)O)c1: -0.251; 0.240
C=Cc1cc(C=C)nc(C=O)c1 + hydrogen chloride (Cl) ⇌ C=Cc1cc(C=O)nc(C(C)Cl)c1: -0.605; -0.136
C=Cc1cc(C=C)nc(C=O)c1 + water (O) ⇌ C=Cc1cc(CCO)cc(C=O)n1: -0.313; 0.177
C=Cc1cc(C=C)nc(C=O)c1 + hydrogen bromide (Br) ⇌ C=Cc1cc(CCBr)cc(C=O)n1: -0.648; -0.161
C=Cc1cc(C=C)nc(CC)c1 + bromine (BrBr) ⇌ C=Cc1cc(CC)nc(C(Br)CBr)c1: -1.189; -0.678
C=Cc1cc(C=C)nc(CC)c1 + chlorine (ClCl) ⇌ C=Cc1cc(C=C)nc(C(C)Cl)c1 + hydrogen chloride (Cl): -1.306; -1.264
C=Cc1cc(C=C)nc(CC)c1 + hydrogen bromide (Br) ⇌ C=Cc1cc(C(C)Br)cc(CC)n1: -0.701; -0.221
C=Cc1cc(C=C)nc(CC)c1 + hydrogen chloride (Cl) ⇌ C=Cc1cc(CC)nc(C(C)Cl)c1: -0.624; -0.156
C=Cc1cc(C=C)nc(CC)c1 + nitric acid (O[N+](=O)[O-]) ⇌ C=Cc1cc(C=C)c([N+](=O)[O-])c(CC)n1 + water (O): -1.090; -1.018
C=Cc1cc(C=C)nc(CC)c1 + hydrogen bromide (Br) ⇌ C=Cc1cc(CCBr)cc(CC)n1: -0.654; -0.193
C=Cc1cc(C=C)nc(CC)c1 + water (O) ⇌ C=Cc1cc(CC)nc(C(C)O)c1: -0.504; -0.009
C=Cc1cc(C=C)nc(CC)c1 + chlorine (ClCl) ⇌ C=Cc1cc(C=C)nc(CCCl)c1 + hydrogen chloride (Cl): -1.265; -1.225